# Electron affinities of radicals (computed, isolated molecules, 298.15 K, ±0.5 kcal/mol)

radical,anion,electron affinity (kcal/mol)
[CH2]S(=O)(=O)C=NCF,[CH2-]S(=O)(=O)C=NCF,65.2
[CH2]S(=O)(=O)CN=CCO,[CH2-]S(=O)(=O)CN=CCO,57.4
CS(=O)(=O)[CH]N=CCO,CS(=O)(=O)[CH-]N=CCO,52.3
CS(=O)(=O)CN=CC[O],CS(=O)(=O)CN=CC[O-],67.5